Isomers of C9H16O2, computed (gas phase, 298.15 K, ±0.2 kcal/mol)

isomer: relative enthalpy (kcal/mol)
CO[C@@H]1CCC[C@H](C(C)=O)C1: 0.4
CO[C@@H]1CCC[C@@H](C(C)=O)C1: 0.0